Reaction enthalpies from bond strengths, calculated (gas phase, 298.15 K, bond dissociation enthalpies in kJ/mol, machine-learned potential, ±1.9 kJ/mol)

CC(C)C(O)CC=O + [H][H] (hydrogen) -> CC(C)C(C)O + C=O (formaldehyde)
Broken: C-C in CC(C)C(O)CC=O 358.3, H-H in [H][H] (hydrogen) 435.4
Formed: C-H in CC(C)C(C)O 425.1, C-H in C=O (formaldehyde) 368.5
ΔH = 793.7 - 793.6 = 0.1 kJ/mol